Reaction enthalpies from bond strengths, computed (gas phase, 298.15 K, bond dissociation enthalpies in kJ/mol, ±2 kJ/mol):

CC#CCC(=O)C(=O)O + Br → CC#CBr + CC(=O)C(=O)O
Broken: C-C in CC#CCC(=O)C(=O)O 481.7, Br-H in Br 364.7
Formed: C-Br in CC#CBr 399.8, C-H in CC(=O)C(=O)O 397.5
ΔH = 846.4 - 797.3 = 49.1 kJ/mol

N#CCC(=O)C(=O)O + O → O=C(O)C(=O)CO + C#N
Broken: C-C in N#CCC(=O)C(=O)O 452.5, O-H in O 496.4
Formed: C-O in O=C(O)C(=O)CO 360.3, C-H in C#N 528.3
ΔH = 948.9 - 888.6 = 60.3 kJ/mol